**Geometry and vibrations (computed, gas phase, Å, at the energy minimum)**

O=C(/C=C/CCl)OCOc1ccccc1, C11H11ClO3

Frequencies (harmonic, cm-1): 18, 27, 42, 51, 88, 98, 136, 176, 203, 255, 295, 335, 381, 406, 421, 481, 513, 548, 615, 645, 684, 703, 733, 766, 768, 798, 837, 865, 907, 910, 954, 980, 999, 1007, 1016, 1025, 1046, 1098, 1103, 1112, 1163, 1171, 1186, 1197, 1214, 1269, 1282, 1320, 1322, 1345, 1357, 1362, 1450, 1492, 1493, 1513, 1536, 1640, 1653, 1713, 1801, 3091, 3091, 3155, 3179, 3184, 3186, 3193, 3198, 3207, 3214, 3222
Zero-point energy: 126.4 kcal/mol
Entropy at 298.15 K (vibrations below 60 cm^-1 counted as 60): 508.0 J/(mol K)
Rotational constants (GHz): 1.291, 0.173, 0.163

26
O=C(/C=C/CCl)OCOc1ccccc1 C11H11ClO3
C 0.052 -2.633 0.516
Cl 0.002 -6.160 1.715
C 0.383 -0.023 -2.006
H 1.709 -3.878 0.776
C 0.251 4.215 0.155
H 2.009 3.218 -0.598
H 0.787 5.104 0.456
H -2.863 2.896 0.118
C -1.797 2.980 -0.038
O 1.825 -1.998 -0.955
C 0.123 -4.442 2.207
O -0.162 -0.918 -1.041
C 0.943 3.168 -0.432
C -1.125 4.130 0.351
H -1.664 4.948 0.806
H -0.876 -4.111 2.470
H 0.759 -4.425 3.088
C 0.705 -3.635 1.104
C 0.702 -1.847 -0.554
O 1.033 1.044 -1.401
H -1.649 1.015 -0.884
C -1.114 1.914 -0.622
H -0.466 0.309 -2.600
H -0.955 -2.357 0.795
H 1.128 -0.537 -2.602
C 0.258 2.021 -0.825

O=C(/C=C/CF)OCB(O)O, C5H8BFO4

Frequencies (harmonic, cm-1): 38, 51, 61, 113, 152, 177, 200, 224, 249, 265, 367, 441, 496, 541, 607, 652, 684, 761, 775, 792, 859, 864, 922, 956, 1002, 1035, 1052, 1067, 1114, 1136, 1270, 1278, 1288, 1292, 1317, 1365, 1424, 1427, 1467, 1477, 1501, 1699, 1757, 3046, 3055, 3089, 3145, 3184, 3225, 3714, 3848
Zero-point energy: 89.4 kcal/mol
Entropy at 298.15 K (vibrations below 60 cm^-1 counted as 60): 448.8 J/(mol K)
Rotational constants (GHz): 2.908, 0.413, 0.390

19
O=C(/C=C/CF)OCB(O)O C5H8BFO4
O -1.842 0.666 2.510
H -1.819 -0.188 2.056
H -0.799 -1.875 -1.590
H 1.561 1.139 2.053
H 1.640 -0.898 -3.906
H 0.303 0.236 -4.148
H 0.912 -0.448 2.480
C -0.163 -1.065 -1.268
O -0.899 -1.410 0.949
H -1.208 2.660 3.692
F -0.201 -1.693 -3.935
H 1.213 0.432 -1.777
O 0.588 0.227 0.546
C 0.626 -0.645 -3.592
B -0.597 1.186 2.607
C -0.201 -0.779 0.178
C 0.692 0.494 1.973
C 0.587 -0.378 -2.129
O -0.393 2.339 3.299

O=C(/C=C\CF)OCB(O)O, C5H8BFO4

Frequencies (harmonic, cm-1): 26, 52, 80, 107, 122, 168, 227, 250, 285, 359, 373, 400, 442, 561, 625, 636, 663, 755, 769, 785, 838, 855, 926, 986, 993, 1037, 1052, 1068, 1076, 1111, 1220, 1270, 1286, 1293, 1349, 1391, 1423, 1431, 1470, 1478, 1491, 1682, 1754, 3057, 3077, 3129, 3144, 3176, 3218, 3720, 3848
Zero-point energy: 89.4 kcal/mol
Entropy at 298.15 K (vibrations below 60 cm^-1 counted as 60): 445.7 J/(mol K)
Rotational constants (GHz): 1.878, 0.540, 0.450

19
O=C(/C=C\CF)OCB(O)O C5H8BFO4
O -0.107 0.413 -0.169
C -2.557 -0.739 0.020
H 2.714 -0.124 0.070
H 1.112 1.957 -0.827
C -1.809 -1.689 -0.861
F -3.845 -1.226 0.190
H 0.040 2.293 0.538
H -2.098 -0.651 1.002
C 0.408 -0.525 -0.961
C 0.732 1.569 0.120
H -2.394 -2.545 -1.173
H -2.628 0.252 -0.422
O 1.549 -0.508 -1.378
H -0.132 -2.369 -1.922
B 1.929 1.270 1.132
O 2.856 0.309 0.922
C -0.545 -1.601 -1.286
O 2.002 2.061 2.235
H 2.773 1.853 2.768

O=C(/C=C\CF)OCC(F)F, C6H7F3O2

Frequencies (harmonic, cm-1): 26, 52, 67, 79, 125, 153, 244, 279, 322, 355, 367, 456, 488, 568, 637, 649, 752, 827, 891, 933, 978, 1050, 1052, 1071, 1076, 1125, 1149, 1164, 1213, 1250, 1263, 1315, 1361, 1377, 1411, 1446, 1460, 1483, 1485, 1696, 1767, 3078, 3098, 3128, 3134, 3170, 3183, 3220
Zero-point energy: 82.2 kcal/mol
Entropy at 298.15 K (vibrations below 60 cm^-1 counted as 60): 443.8 J/(mol K)
Rotational constants (GHz): 2.913, 0.400, 0.383

18
O=C(/C=C\CF)OCC(F)F C6H7F3O2
H -1.733 -0.707 -2.366
F -0.258 -0.140 4.055
C 0.151 0.326 2.848
H 1.949 0.205 -1.465
H 1.563 -1.243 2.614
O -0.921 -0.369 0.057
H -1.841 1.001 -1.945
O 1.204 -0.434 0.801
F 1.127 1.240 3.070
C 0.129 0.358 -2.518
H -0.683 0.823 2.360
H -0.065 -1.598 1.960
H 0.622 0.629 -3.443
C -1.360 0.285 -2.609
C 0.873 0.127 -1.432
F -1.731 0.584 -3.912
C 0.710 -0.843 2.073
C 0.265 -0.245 -0.148

O=C(/C=C\CF)OCCc1ccccc1, C12H13FO2

Frequencies (harmonic, cm-1): 20, 25, 38, 58, 82, 108, 133, 151, 245, 294, 300, 344, 355, 380, 411, 422, 508, 573, 629, 635, 646, 713, 742, 764, 798, 827, 839, 862, 910, 929, 979, 989, 1006, 1019, 1030, 1047, 1048, 1050, 1062, 1067, 1077, 1114, 1173, 1199, 1210, 1231, 1241, 1261, 1261, 1323, 1332, 1341, 1365, 1374, 1416, 1450, 1485, 1489, 1494, 1506, 1534, 1633, 1655, 1696, 1760, 3058, 3079, 3082, 3109, 3129, 3146, 3170, 3170, 3181, 3186, 3196, 3208, 3217
Zero-point energy: 142.4 kcal/mol
Entropy at 298.15 K (vibrations below 60 cm^-1 counted as 60): 505.0 J/(mol K)
Rotational constants (GHz): 1.836, 0.195, 0.181

28
O=C(/C=C\CF)OCCc1ccccc1 C12H13FO2
C -3.533 -3.149 0.643
C 1.392 1.795 -0.392
H -4.397 -3.707 0.976
H -0.933 0.975 0.033
C 3.558 2.999 1.291
H 0.284 -1.289 -1.609
C -1.670 -1.701 1.128
C 2.483 2.603 -0.962
C -0.539 0.551 -0.888
H -1.762 -2.468 -2.164
H 4.222 3.721 -0.654
C -1.290 -1.711 -0.214
C -3.164 -3.165 -0.697
H 2.701 3.428 1.806
H 2.482 2.754 -2.031
H -1.287 0.623 -1.673
O 1.256 1.555 0.787
H -3.062 -2.401 2.600
C -0.115 -0.893 -0.674
H 0.678 -0.918 0.072
C -2.783 -2.415 1.556
H 3.655 1.960 1.598
F 4.697 3.682 1.700
C -2.050 -2.449 -1.121
H -1.084 -1.132 1.840
C 3.439 3.132 -0.192
O 0.560 1.356 -1.348
H -3.739 -3.737 -1.411

O=C(/C=C/CF)OC[SiH3], C5H9FO2Si

Frequencies (harmonic, cm-1): 38, 72, 74, 85, 149, 168, 225, 226, 238, 300, 413, 514, 596, 622, 687, 726, 825, 848, 869, 936, 939, 960, 962, 982, 997, 1049, 1053, 1133, 1196, 1247, 1278, 1297, 1310, 1355, 1425, 1481, 1501, 1722, 1783, 2259, 2269, 2273, 3046, 3050, 3089, 3098, 3171, 3224
Zero-point energy: 82.6 kcal/mol
Entropy at 298.15 K (vibrations below 60 cm^-1 counted as 60): 438.0 J/(mol K)
Rotational constants (GHz): 3.406, 0.466, 0.414

18
O=C(/C=C/CF)OC[SiH3] C5H9FO2Si
F -3.630 -0.660 1.482
Si 3.181 -1.636 -1.054
H 4.504 -1.276 -1.600
H -1.985 2.099 0.536
O 0.909 -0.406 -0.303
H -4.297 1.010 0.593
H -1.344 -0.895 0.621
H 3.345 -2.301 0.250
C -3.506 0.699 1.278
H -3.665 1.199 2.235
H 2.484 -2.536 -1.989
H 2.062 0.479 -1.787
C 2.197 -0.047 -0.841
H 2.692 0.649 -0.163
C -2.172 1.048 0.725
O 0.365 1.777 -0.337
C 0.075 0.633 -0.097
C -1.214 0.164 0.453